**Conformers (computed, gas phase, atoms numbered as in the SMILES, hydrogens last, machine-learned potential, ±0.1 kcal/mol)**

C#Cc1cc(C(=O)OC)ccn1:

conformer: shape | relative energy (kcal/mol)
1: C4-C5-C6-O7 180°; C5-C6-O8-C9 -180° | 0.00
2: C4-C5-C6-O7 -1°; C5-C6-O8-C9 180° | 0.11

C#Cc1cc(C(C)=O)ccn1:

conformer: shape; relative energy (kcal/mol)
1: C4-C5-C6-C7 0°; 0.00
2: C4-C5-C6-C7 -180°; 0.26

C#Cc1cc(CN)ccn1:

conformer: shape | relative energy (kcal/mol)
1: C4-C5-C6-N7 151°; C5-C6-N7-H15 -70° | 0.00
2: C4-C5-C6-N7 -88°; C5-C6-N7-H15 -58° | 0.44

C#Cc1cc(O)ccn1:

conformer: shape; relative energy (kcal/mol)
1: C4-C5-O6-H12 0°; 0.00
2: C4-C5-O6-H12 180°; 0.16

C#Cc1ccnc(C(C)(C)C)c1:

1: N6-C7-C8-C9 180°; 0.00
2: N6-C7-C8-C9 0°; 0.90

C#Cc1ccnc(C2CC2)c1:

1: N6-C7-C8-C9 145°; 0.00
2: N6-C7-C8-C9 -116°; 2.03